Tautomers (calculated, gas phase, 298.15 K, ±0.5 kcal/mol)

tautomer A: tautomer B | ΔH (A to B) (kcal/mol) | ΔG (A to B) (kcal/mol) | B at equilibrium (%)
- C=C(C)COC(=O)CCO: C=C(C)COC(O)=CCO | 27.2 | 26.6 | <1
- C=CCC(=O)OCB(O)O: C=CC=C(O)OCB(O)O | 20.1 | 19.7 | <1
- C=CCC(=O)OCC: C=CC=C(O)OCC | 19.5 | 19.9 | <1
- C=CCC(=O)OCC(=O)O: C=CCC(=O)OC=C(O)O | 25.1 | 25.5 | <1
- C=CCC(=O)OCC(=O)O: C=CC=C(O)OCC(=O)O | 21.7 | 21.6 | <1
- C=CCC(=O)OCC(=O)O: C=CC=C(O)OC=C(O)O | 46.5 | 46.5 | <1
- C=CCC(=O)OCC(=O)OC: C=CC=C(O)OCC(=O)OC | 20.0 | 20.9 | <1
- C=CCC(=O)OCC(=O)OC: C=CC=C(O)OC=C(O)OC | 48.1 | 48.6 | <1
- C=CCC(=O)OCC(=O)OC: C=CCC(=O)OC=C(O)OC | 27.2 | 27.2 | <1
- C=CCC(=O)OCC(C)(C)C: C=CC=C(O)OCC(C)(C)C | 19.5 | 19.8 | <1
- C=CCC(=O)OCC(C)=O: C=CC=C(O)OCC(=C)O | 32.3 | 33.0 | <1
- C=CCC(=O)OCC(C)=O: C=CCC(=O)OC=C(C)O | 9.1 | 9.2 | <1
- C=CCC(=O)OCC(C)=O: C=CCC(=O)OCC(=C)O | 9.9 | 10.9 | <1
- C=CCC(=O)OCC(C)=O: C=CC=C(O)OCC(C)=O | 20.4 | 20.6 | <1
- C=CCC(=O)OCC(F)(F)F: C=CC=C(O)OCC(F)(F)F | 21.9 | 22.2 | <1